Geometry, computed (gas phase, Å, at the energy minimum)

19
C7H7NO3S
N -0.7229 -1.3725 1.9157
C 2.7172 0.2109 -1.6970
H -2.5522 -1.9723 0.3393
H -1.3546 -3.0636 2.3975
H -0.4196 1.6807 1.2602
C -0.9295 -0.3743 1.1425
H 1.8403 1.5538 -3.1379
C 0.0966 0.7247 1.2008
H 3.5810 -0.1786 -2.2080
C 0.9694 0.7167 -0.0208
O -2.2665 0.9418 -0.2782
C -2.0686 -0.1561 0.1657
O -2.8086 -1.2033 -0.1917
O -1.6904 -2.3854 1.8077
C 1.8000 1.1126 -2.1545
H 0.6892 0.5852 2.1025
H -0.0377 2.0694 -1.3532
C 0.7936 1.4003 -1.1918
S 2.3634 -0.2899 -0.0990

Structure: O=C(O)/C(Cc1cccs1)=N\O

16
C3H6BNO5
H -0.7223 -1.1727 1.3682
H 0.3946 3.4689 0.2377
H 2.4469 1.6234 0.6779
H -1.8742 0.1055 0.9276
B 1.6518 -0.0549 0.1925
O 0.8293 2.6165 0.1669
C 0.1487 0.4942 0.3446
N -0.2336 1.7185 0.3660
O -2.6134 -1.0616 -1.0368
O -0.6039 -2.0161 -1.1992
C -1.3569 -1.2602 -0.6290
C -1.0066 -0.4564 0.5955
O 2.7149 0.7164 0.5119
H -2.7437 -1.6131 -1.8200
H 1.0905 -1.7801 -0.5199
O 1.8777 -1.3285 -0.1838

Structure: O=C(O)C/C(=N/O)B(O)O

16
C4H4F3NO4
F -1.3591 -1.2746 -1.1313
H -0.2217 1.6746 1.1946
C 0.7810 0.3909 -0.1139
O 0.7832 -0.6520 -1.0132
C -0.9312 -0.2860 1.5653
O -2.1661 -0.0051 2.0187
C -0.2941 -0.8365 -1.8059
F -0.6577 0.2890 -2.4224
O 2.9378 0.5136 -0.5811
C -0.4594 0.7861 0.6122
H -2.3961 -0.7059 2.6420
N 1.8673 0.9883 0.1621
O -0.2988 -1.2466 1.9032
F 0.0220 -1.7365 -2.7094
H -1.2697 1.0483 -0.0649
H 3.6625 1.0525 -0.2559

Structure: O=C(O)C/C(=N/O)OC(F)(F)F

16
C4H4F3NO4
O -1.2159 -0.8589 -1.6563
O -0.0652 1.4381 0.3227
C -0.0222 -0.8866 -1.7621
C 0.9660 -0.4196 -0.7198
H 0.1079 -2.1648 2.3374
C -0.8471 2.0643 1.2503
F -1.0489 3.2873 0.7923
N -0.0202 -0.4907 1.5520
C 0.2695 0.1171 0.4788
O 0.3948 -1.8267 1.4866
H 1.5971 -1.2591 -0.4395
H 1.5956 0.3524 -1.1591
F -0.2533 2.1537 2.4307
F -2.0173 1.4727 1.4077
H -0.0616 -1.6313 -3.4716
O 0.6209 -1.3478 -2.8501

Structure: O=C(O)C/C(=N\O)OC(F)(F)F

26
C10H11NO4
C -0.1480 -1.5783 -0.6763
H -2.1024 -0.8133 1.9796
H -0.8739 4.0251 1.6998
C 1.5351 0.9949 -0.2682
O 3.4364 0.1298 -1.0043
C 1.5731 0.0023 0.8645
O 0.2693 -0.2757 1.3447
N 2.4250 1.0896 -1.1784
H -0.7606 -2.7534 -2.3549
C -2.7276 -1.9989 0.2905
H 0.5455 2.6161 -1.2102
C -1.0660 -2.3344 -1.4065
C 0.3946 1.9582 -0.3551
H 2.0895 -0.9074 0.5648
C -1.8290 -1.2465 1.0283
C 0.2774 2.8083 0.8825
C -0.5363 -1.0370 0.5459
H 2.1025 0.4487 1.7033
O -0.8828 3.4905 0.8959
H 4.0125 0.3075 -1.7506
C -2.3514 -2.5486 -0.9343
H -3.7260 -2.1578 0.6727
H -3.0537 -3.1341 -1.5091
H 0.8450 -1.4245 -1.0715
H -0.5511 1.4363 -0.5042
O 1.1030 2.9025 1.7512

Structure: O=C(O)C/C(COc1ccccc1)=N/O

26
C10H11NO4
O -0.2820 1.2015 3.1553
C 2.9094 0.4547 -1.1423
C -3.0670 0.1269 1.4734
O -4.0597 0.9838 1.1726
H 3.7511 0.8243 -0.5737
O -0.2829 -1.3265 -0.6545
N 0.1212 0.0373 2.4907
H -1.6191 1.6750 1.3271
H -0.1168 -0.8797 -3.1186
C 1.8732 -0.1920 -0.4677
C 0.7374 -0.4958 -2.5795
C 0.7869 -0.6682 -1.1955
C -0.3162 -1.4957 0.7531
H 1.9238 -0.3039 0.6040
C -1.7361 0.6475 0.9948
H 3.6770 1.1339 -3.0268
C 1.7744 0.1489 -3.2329
H 1.7290 0.2763 -4.3052
H -4.8759 0.5774 1.4904
C -0.6095 -0.2109 1.4746
H -1.1363 -2.1891 0.9301
C 2.8695 0.6298 -2.5168
H 0.3486 1.2517 3.8767
H 0.6085 -1.9314 1.1320
H -1.7572 0.6441 -0.0962
O -3.2513 -0.9200 2.0347

Structure: O=C(O)C/C(COc1ccccc1)=N\O